## Computed conformers (gas phase, atoms numbered as in the SMILES, hydrogens last, from a machine-learned potential, ±0.004 eV)

### C=CC/C=C/C1CC1

conformer,shape,ΔE (eV)
1,C1-C2-C3-C4 118°; C2-C3-C4-C5 116°; C4-C5-C6-C7 93°,0.000
2,C1-C2-C3-C4 118°; C2-C3-C4-C5 117°; C4-C5-C6-C7 -92°,0.003
3,C1-C2-C3-C4 -9°; C2-C3-C4-C5 115°; C4-C5-C6-C7 93°,0.005
4,C1-C2-C3-C4 118°; C2-C3-C4-C5 116°; C4-C5-C6-C7 -34°,0.031
5,C1-C2-C3-C4 -10°; C2-C3-C4-C5 117°; C4-C5-C6-C7 34°,0.038

### C=CC/C=C\CC

conformer,shape,ΔE (eV)
1,C1-C2-C3-C4 9°; C2-C3-C4-C5 -110°; C4-C5-C6-C7 117°,0.000
2,C1-C2-C3-C4 -11°; C2-C3-C4-C5 107°; C4-C5-C6-C7 109°,0.002
3,C1-C2-C3-C4 117°; C2-C3-C4-C5 114°; C4-C5-C6-C7 115°,0.005
4,C1-C2-C3-C4 116°; C2-C3-C4-C5 115°; C4-C5-C6-C7 -113°,0.005
5,C1-C2-C3-C4 122°; C2-C3-C4-C5 -105°; C4-C5-C6-C7 -119°,0.023

### C=CC/C=C/CC(=O)O

conformer,shape,ΔE (eV)
1,C1-C2-C3-C4 -117°; C2-C3-C4-C5 -115°; C4-C5-C6-C7 -124°; C5-C6-C7-O8 -11°; C6-C7-O9-H19 179°,0.000
2,C1-C2-C3-C4 -117°; C2-C3-C4-C5 -119°; C4-C5-C6-C7 126°; C5-C6-C7-O8 11°; C6-C7-O9-H19 -179°,0.002
3,C1-C2-C3-C4 119°; C2-C3-C4-C5 -9°; C4-C5-C6-C7 -126°; C5-C6-C7-O8 -7°; C6-C7-O9-H19 179°,0.008
4,C1-C2-C3-C4 9°; C2-C3-C4-C5 -119°; C4-C5-C6-C7 126°; C5-C6-C7-O8 10°; C6-C7-O9-H19 -179°,0.009
5,C1-C2-C3-C4 -12°; C2-C3-C4-C5 115°; C4-C5-C6-C7 127°; C5-C6-C7-O8 10°; C6-C7-O9-H19 -179°,0.011

### C=CC/C=C\CC(=O)O

conformer,shape,ΔE (eV)
1,C1-C2-C3-C4 -8°; C2-C3-C4-C5 82°; C4-C5-C6-C7 -118°; C5-C6-C7-O8 -3°; C6-C7-O9-H19 180°,0.000
2,C1-C2-C3-C4 11°; C2-C3-C4-C5 -103°; C4-C5-C6-C7 -97°; C5-C6-C7-O8 107°; C6-C7-O9-H19 177°,0.017
3,C1-C2-C3-C4 9°; C2-C3-C4-C5 -101°; C4-C5-C6-C7 -135°; C5-C6-C7-O8 -14°; C6-C7-O9-H19 178°,0.019
4,C1-C2-C3-C4 117°; C2-C3-C4-C5 118°; C4-C5-C6-C7 -136°; C5-C6-C7-O8 -10°; C6-C7-O9-H19 178°,0.024
5,C1-C2-C3-C4 118°; C2-C3-C4-C5 116°; C4-C5-C6-C7 131°; C5-C6-C7-O8 5°; C6-C7-O9-H19 -179°,0.026

### C=CC/C=C/COC

conformer,shape,ΔE (eV)
1,C1-C2-C3-C4 -9°; C2-C3-C4-C5 117°; C4-C5-C6-O7 122°; C5-C6-O7-C8 -69°,0.000
2,C1-C2-C3-C4 118°; C2-C3-C4-C5 118°; C4-C5-C6-O7 120°; C5-C6-O7-C8 -71°,0.000
3,C1-C2-C3-C4 118°; C2-C3-C4-C5 118°; C4-C5-C6-O7 125°; C5-C6-O7-C8 178°,0.012
4,C1-C2-C3-C4 117°; C2-C3-C4-C5 116°; C4-C5-C6-O7 -124°; C5-C6-O7-C8 -178°,0.014
5,C1-C2-C3-C4 -116°; C2-C3-C4-C5 10°; C4-C5-C6-O7 -1°; C5-C6-O7-C8 -179°,0.019

### C=CC/C=C\COC

conformer,shape,ΔE (eV)
1,C1-C2-C3-C4 11°; C2-C3-C4-C5 -115°; C4-C5-C6-O7 123°; C5-C6-O7-C8 -71°,0.000
2,C1-C2-C3-C4 115°; C2-C3-C4-C5 116°; C4-C5-C6-O7 -120°; C5-C6-O7-C8 71°,0.007
3,C1-C2-C3-C4 116°; C2-C3-C4-C5 110°; C4-C5-C6-O7 118°; C5-C6-O7-C8 -72°,0.011
4,C1-C2-C3-C4 -11°; C2-C3-C4-C5 106°; C4-C5-C6-O7 122°; C5-C6-O7-C8 176°,0.017
5,C1-C2-C3-C4 115°; C2-C3-C4-C5 113°; C4-C5-C6-O7 124°; C5-C6-O7-C8 177°,0.024